Conformers of CS[C@H]1[C@@H](C(N)=O)CCN[C@H]1P(C)C (computed, isolated molecules, atoms numbered as in the SMILES, hydrogens last, machine-learned potential, ±0.4 kJ/mol):

conformer,shape,energy above the lowest (kJ/mol)
1,C1-S2-C3-C4 117°; C3-C4-C5-N6 137°; C4-C5-N6-H20 -173°; N10-C11-P12-C13 28°; S2 on C3 axial; C5 on C4 equatorial; P12 on C11 equatorial,0.0
2,C1-S2-C3-C4 119°; C3-C4-C5-N6 138°; C4-C5-N6-H20 -18°; N10-C11-P12-C13 -71°; S2 on C3 axial; C5 on C4 equatorial; P12 on C11 equatorial,1.3
3,C1-S2-C3-C4 107°; C3-C4-C5-N6 129°; C4-C5-N6-H20 -172°; N10-C11-P12-C13 -76°; S2 on C3 axial; C5 on C4 equatorial; P12 on C11 equatorial,8.0
4,C1-S2-C3-C4 136°; C3-C4-C5-N6 -53°; C4-C5-N6-H20 -171°; N10-C11-P12-C13 34°; S2 on C3 axial; C5 on C4 equatorial; P12 on C11 equatorial,8.5
5,C1-S2-C3-C4 87°; C3-C4-C5-N6 -75°; C4-C5-N6-H20 -175°; N10-C11-P12-C13 31°; S2 on C3 axial; C5 on C4 equatorial; P12 on C11 equatorial,9.6